## Proton affinities (calculated, gas phase, 298.15 K, ±0.02 eV)

### CSc1cccc(CC#N)c1

{"ion_formed": "C[SH+]c1cccc(CC#N)c1", "atom": "S", "proton_affinity_ev": 8.576}
{"ion_formed": "CSc1cccc(CC#[NH+])c1", "atom": "N", "proton_affinity_ev": 8.357}

### O=C(CC1CC1)CC(O)C1CCC1

{"ion_formed": "OC(CC(=[OH+])CC1CC1)C1CCC1", "atom": "O", "proton_affinity_ev": 9.225}

### COC(=O)c1cocc1OC(C)=O

{"ion_formed": "COC(=[OH+])c1cocc1OC(C)=O", "atom": "O", "proton_affinity_ev": 9.152}
{"ion_formed": "COC(=O)c1cocc1OC(C)=[OH+]", "atom": "O", "proton_affinity_ev": 8.669}

### CC(=O)c1ccnc(C(C)C)n1

{"ion_formed": "CC(=O)c1ccnc(C(C)C)[nH+]1", "atom": "N", "proton_affinity_ev": 9.564}
{"ion_formed": "CC(=O)c1cc[nH+]c(C(C)C)n1", "atom": "N", "proton_affinity_ev": 9.437}
{"ion_formed": "CC(=[OH+])c1ccnc(C(C)C)n1", "atom": "O", "proton_affinity_ev": 8.852}

### COC(=O)N(O)C1CSC(OC)(C(F)F)C1OC(F)(F)F

{"ion_formed": "COC(=[OH+])N(O)C1CSC(OC)(C(F)F)C1OC(F)(F)F", "atom": "O", "proton_affinity_ev": 9.226}
{"ion_formed": "COC(=O)N(O)C1CSC([OH+]C)(C(F)F)C1OC(F)(F)F", "atom": "O", "proton_affinity_ev": 8.420}
{"ion_formed": "COC(=O)N(O)C1C[SH+]C(OC)(C(F)F)C1OC(F)(F)F", "atom": "S", "proton_affinity_ev": 8.354}
{"ion_formed": "COC1(C(F)F)SCC(N(O)C(=O)[OH+]C)C1OC(F)(F)F", "atom": "O", "proton_affinity_ev": 7.891}

### CC(=O)NC1CCCC1N

{"ion_formed": "CC(=O)NC1CCCC1[NH3+]", "atom": "N", "proton_affinity_ev": 10.222}